Effects of one substituent (calculated, isolated molecules, 298.15 K, from a machine-learned potential, ±0.02 eV)

**Bond dissociation enthalpy**

substituent        molecule                     product                             bond dissociation enthalpy (eV)
H                  CC(=O)C(O)C(=O)O             CC(=O)[CH]C(=O)O + [OH]             3.841
cyano              N#CCC(=O)C(O)C(=O)O          N#CCC(=O)[CH]C(=O)O + [OH]          3.843
vinyl              C=CCC(=O)C(O)C(=O)O          C=CCC(=O)[CH]C(=O)O + [OH]          3.855
trimethylsilyl     C[Si](C)(C)CC(=O)C(O)C(=O)O  C[Si](C)(C)CC(=O)[CH]C(=O)O + [OH]  3.858
4-fluorophenyl     O=C(O)C(O)C(=O)Cc1ccc(F)cc1  O=C(O)[CH]C(=O)Cc1ccc(F)cc1 + [OH]  3.886
hydroxy            O=C(O)C(O)C(=O)CO            O=C(O)[CH]C(=O)CO + [OH]            3.895
dimethylphosphino  CP(C)CC(=O)C(O)C(=O)O        CP(C)CC(=O)[CH]C(=O)O + [OH]        3.931
4-methylphenyl     Cc1ccc(CC(=O)C(O)C(=O)O)cc1  Cc1ccc(CC(=O)[CH]C(=O)O)cc1 + [OH]  3.948

**Deprotonation enthalpy**

substituent  molecule            product                 deprotonation enthalpy (eV)
bromo        CC#CCC(Br)CN        CC#CCC(Br)C[NH-]        16.573
propargyl    C#CCC(CN)CC#CC      C#CCC(C[NH-])CC#CC      16.860
tert-butyl   CC#CCC(CN)C(C)(C)C  CC#CCC(C[NH-])C(C)(C)C  16.925
isopropyl    CC#CCC(CN)C(C)C     CC#CCC(C[NH-])C(C)C     17.019
cyclopropyl  CC#CCC(CN)C1CC1     CC#CCC(C[NH-])C1CC1     17.021
H            CC#CCCCN            CC#CCCC[NH-]            17.056

**Proton affinity**

substituent     molecule                product                      proton affinity (eV)
fluoro          CC(=O)CC(N)CF           CC(=O)CC([NH3+])CF           9.701
mercapto        CC(=O)CC(N)CS           CC(=O)CC([NH3+])CS           9.868
methylsulfonyl  CC(=O)CC(N)CS(C)(=O)=O  CC(=O)CC([NH3+])CS(C)(=O)=O  9.898
methylthio      CSCC(N)CC(C)=O          CSCC([NH3+])CC(C)=O          9.942
carboxy         CC(=O)CC(N)CC(=O)O      CC(=O)CC([NH3+])CC(=O)O      9.951
cyclopropyl     CC(=O)CC(N)CC1CC1       CC(=O)CC([NH3+])CC1CC1       10.026
methoxy         COCC(N)CC(C)=O          COCC([NH3+])CC(C)=O          10.061
amino           CC(=O)CC(N)CN           CC(=O)CC([NH3+])CN           10.168
carbamoyl       CC(=O)CC(N)CC(N)=O      CC(=O)CC([NH3+])CC(N)=O      10.178
hydroxymethyl   CC(=O)CC(N)CCO          CC(=O)CC([NH3+])CCO          10.223
benzyl          CC(=O)CC(N)CCc1ccccc1   CC(=O)CC([NH3+])CCc1ccccc1   10.225
aminomethyl     CC(=O)CC(N)CCN          CC(=O)CC([NH3+])CCN          10.457